Conformers of NN(C(=O)Oc1scnc1CO)/C(=N/O)n1nc2cncnc2n1, calculated (gas phase, atoms numbered as in the SMILES, hydrogens last, ±0.004 eV)

{"conformer": "1", "shape": "H25-N1-N2-C3 -58°; N1-N2-C3-O4 4°; N2-C3-O5-C6 -158°; C3-O5-C6-S7 -98°; N9-C10-C11-O12 153°; hydrogen bond O12-H···N14 2.08 Å; hydrogen bond O15-H···N24 1.76 Å", "relative_energy_ev": 0.000}
{"conformer": "2", "shape": "H25-N1-N2-C3 -34°; N1-N2-C3-O4 -15°; N2-C3-O5-C6 -172°; C3-O5-C6-S7 92°; N9-C10-C11-O12 48°; hydrogen bond O15-H···N17 1.77 Å", "relative_energy_ev": 0.072}
{"conformer": "3", "shape": "H25-N1-N2-C3 112°; N1-N2-C3-O4 -155°; N2-C3-O5-C6 -162°; C3-O5-C6-S7 -39°; N9-C10-C11-O12 136°; hydrogen bond O15-H···N24 1.79 Å", "relative_energy_ev": 0.151}
{"conformer": "4", "shape": "H25-N1-N2-C3 69°; N1-N2-C3-O4 0°; N2-C3-O5-C6 178°; C3-O5-C6-S7 122°; N9-C10-C11-O12 152°", "relative_energy_ev": 0.191}
{"conformer": "5", "shape": "H25-N1-N2-C3 124°; N1-N2-C3-O4 -173°; N2-C3-O5-C6 178°; C3-O5-C6-S7 118°; N9-C10-C11-O12 43°; hydrogen bond O15-H···N17 1.81 Å", "relative_energy_ev": 0.193}